# Effects of one substituent, computed (isolated molecules, 298.15 K, from a machine-learned potential, ±2 kJ/mol)

## Bond dissociation enthalpy

substituent      molecule            product                      bond dissociation enthalpy (kJ/mol)
cyano            CCCSCC#N            CCCS[CH]C#N + [H]            350
H                CCCSC               [CH2]SCCC + [H]              390
aminomethyl      CCCSCCN             CCCS[CH]CN + [H]             388
acetoxy          CCCSCOC(C)=O        CCCS[CH]OC(C)=O + [H]        396
nitro            CCCSC[N+](=O)[O-]   CCCS[CH][N+](=O)[O-] + [H]   374
bromo            CCCSCBr             CCCS[CH]Br + [H]             387
methoxy          CCCSCOC             CCCS[CH]OC + [H]             389
carbamoyl        CCCSCC(N)=O         CCCS[CH]C(N)=O + [H]         371
oxiranyl         CCCSCC1CO1          CCCS[CH]C1CO1 + [H]          385
phenyl           CCCSCc1ccccc1       CCCS[CH]c1ccccc1 + [H]       351
vinyl            C=CCSCCC            C=C[CH]SCCC + [H]            344
methyl           CCCSCC              C[CH]SCCC + [H]              388
ethyl            CCCSCCC             CC[CH]SCCC + [H]             387
mercapto         CCCSCS              CCCS[CH]S + [H]              376
acetyl           CCCSCC(C)=O         CCCS[CH]C(C)=O + [H]         355
dimethylamino    CCCSCN(C)C          CCCS[CH]N(C)C + [H]          372
carboxy          CCCSCC(=O)O         CCCS[CH]C(=O)O + [H]         355
methoxycarbonyl  CCCSCC(=O)OC        CCCS[CH]C(=O)OC + [H]        359
chloro           CCCSCCl             CCCS[CH]Cl + [H]             384
ethynyl          C#CCSCCC            C#C[CH]SCCC + [H]            350
fluoro           CCCSCF              CCCS[CH]F + [H]              400
methylthio       CCCSCSC             CCCS[CH]SC + [H]             378
tert-butyl       CCCSCC(C)(C)C       CCCS[CH]C(C)(C)C + [H]       388
4-cyanophenyl    CCCSCc1ccc(C#N)cc1  CCCS[CH]c1ccc(C#N)cc1 + [H]  344
isopropyl        CCCSCC(C)C          CCCS[CH]C(C)C + [H]          388
trifluoromethyl  CCCSCC(F)(F)F       CCCS[CH]C(F)(F)F + [H]       391
amino            CCCSCN              CCCS[CH]N + [H]              374
benzyl           CCCSCCc1ccccc1      CCCS[CH]Cc1ccccc1 + [H]      390
methylsulfonyl   CCCSCS(C)(=O)=O     CCCS[CH]S(C)(=O)=O + [H]     389
cyclopropyl      CCCSCC1CC1          CCCS[CH]C1CC1 + [H]          385
hydroxy          CCCSCO              CCCS[CH]O + [H]              386
hydroxymethyl    CCCSCCO             CCCS[CH]CO + [H]             392
formyl           CCCSCC=O            CCCS[CH]C=O + [H]            352

substituent      molecule                           product                                    bond dissociation enthalpy (kJ/mol)
chloro           O=C(CC1CC1)c1cccc(Cl)c1            O=C(CC1CC1)c1[c]ccc(Cl)c1 + [H]            471
hydroxymethyl    O=C(CC1CC1)c1cccc(CO)c1            O=C(CC1CC1)c1[c]ccc(CO)c1 + [H]            468
isopropyl        CC(C)c1cccc(C(=O)CC2CC2)c1         CC(C)c1cc[c]c(C(=O)CC2CC2)c1 + [H]         468
carbamoyl        NC(=O)c1cccc(C(=O)CC2CC2)c1        NC(=O)c1cc[c]c(C(=O)CC2CC2)c1 + [H]        469
carboxy          O=C(O)c1cccc(C(=O)CC2CC2)c1        O=C(CC1CC1)c1[c]ccc(C(=O)O)c1 + [H]        470
acetyl           CC(=O)c1cccc(C(=O)CC2CC2)c1        CC(=O)c1cc[c]c(C(=O)CC2CC2)c1 + [H]        468
mercapto         O=C(CC1CC1)c1cccc(S)c1             O=C(CC1CC1)c1[c]ccc(S)c1 + [H]             470
phenyl           O=C(CC1CC1)c1cccc(-c2ccccc2)c1     O=C(CC1CC1)c1[c]ccc(-c2ccccc2)c1 + [H]     467
cyclopropyl      O=C(CC1CC1)c1cccc(C2CC2)c1         O=C(CC1CC1)c1[c]ccc(C2CC2)c1 + [H]         469
methylthio       CSc1cccc(C(=O)CC2CC2)c1            CSc1cc[c]c(C(=O)CC2CC2)c1 + [H]            470
vinyl            C=Cc1cccc(C(=O)CC2CC2)c1           C=Cc1cc[c]c(C(=O)CC2CC2)c1 + [H]           469
bromo            O=C(CC1CC1)c1cccc(Br)c1            O=C(CC1CC1)c1[c]ccc(Br)c1 + [H]            470
fluoro           O=C(CC1CC1)c1cccc(F)c1             O=C(CC1CC1)c1[c]ccc(F)c1 + [H]             471
ethyl            CCc1cccc(C(=O)CC2CC2)c1            CCc1cc[c]c(C(=O)CC2CC2)c1 + [H]            468
amino            Nc1cccc(C(=O)CC2CC2)c1             Nc1cc[c]c(C(=O)CC2CC2)c1 + [H]             472
aminomethyl      NCc1cccc(C(=O)CC2CC2)c1            NCc1cc[c]c(C(=O)CC2CC2)c1 + [H]            468
acetamido        CC(=O)Nc1cccc(C(=O)CC2CC2)c1       CC(=O)Nc1cc[c]c(C(=O)CC2CC2)c1 + [H]       471
ethynyl          C#Cc1cccc(C(=O)CC2CC2)c1           C#Cc1cc[c]c(C(=O)CC2CC2)c1 + [H]           470
methoxycarbonyl  COC(=O)c1cccc(C(=O)CC2CC2)c1       COC(=O)c1cc[c]c(C(=O)CC2CC2)c1 + [H]       470
nitro            O=C(CC1CC1)c1cccc([N+](=O)[O-])c1  O=C(CC1CC1)c1[c]ccc([N+](=O)[O-])c1 + [H]  473
methyl           Cc1cccc(C(=O)CC2CC2)c1             Cc1cc[c]c(C(=O)CC2CC2)c1 + [H]             468
formyl           O=Cc1cccc(C(=O)CC2CC2)c1           O=Cc1cc[c]c(C(=O)CC2CC2)c1 + [H]           468
methylsulfonyl   CS(=O)(=O)c1cccc(C(=O)CC2CC2)c1    CS(=O)(=O)c1cc[c]c(C(=O)CC2CC2)c1 + [H]    471
trifluoromethyl  O=C(CC1CC1)c1cccc(C(F)(F)F)c1      O=C(CC1CC1)c1[c]ccc(C(F)(F)F)c1 + [H]      470
dimethylamino    CN(C)c1cccc(C(=O)CC2CC2)c1         CN(C)c1cc[c]c(C(=O)CC2CC2)c1 + [H]         472
methoxy          COc1cccc(C(=O)CC2CC2)c1            COc1cc[c]c(C(=O)CC2CC2)c1 + [H]            471
hydroxy          O=C(CC1CC1)c1cccc(O)c1             O=C(CC1CC1)c1[c]ccc(O)c1 + [H]             472
acetoxy          CC(=O)Oc1cccc(C(=O)CC2CC2)c1       CC(=O)Oc1cc[c]c(C(=O)CC2CC2)c1 + [H]       471
tert-butyl       CC(C)(C)c1cccc(C(=O)CC2CC2)c1      CC(C)(C)c1cc[c]c(C(=O)CC2CC2)c1 + [H]      468
cyano            N#Cc1cccc(C(=O)CC2CC2)c1           N#Cc1cc[c]c(C(=O)CC2CC2)c1 + [H]           470
H                O=C(CC1CC1)c1ccccc1                O=C(CC1CC1)c1[c]cccc1 + [H]                468

## Proton affinity

substituent     molecule                  product                        proton affinity (kJ/mol)
propynyl        CC#CCC(CO)c1cccs1         CC#CCC(C[OH2+])c1cccs1         855
H               CC(CO)c1cccs1             CC(C[OH2+])c1cccs1             815
4-methylphenyl  Cc1ccc(CC(CO)c2cccs2)cc1  Cc1ccc(CC(C[OH2+])c2cccs2)cc1  839
hydroxy         OCC(CO)c1cccs1            OCC(C[OH2+])c1cccs1            862
mercapto        OCC(CS)c1cccs1            [OH2+]CC(CS)c1cccs1            843
vinyl           C=CCC(CO)c1cccs1          C=CCC(C[OH2+])c1cccs1          823